**Conformers, calculated (isolated molecules, atoms numbered as in the SMILES, hydrogens last, machine-learned potential, ±0.1 kcal/mol)**

CN(C)[C@@H]1C=C[C@H](Cl)C=C1

| conformer | shape | ΔE (kcal/mol) |
| --- | --- | --- |
| 1 | C1-N2-C4-C5 -70° | 0.00 |
| 2 | C1-N2-C4-C5 -179° | 3.95 |

CN(C)[C@@H]1C=C[C@@H](Cl)C=C1

| conformer | shape | ΔE (kcal/mol) |
| --- | --- | --- |
| 1 | C1-N2-C4-C5 56° | 0.00 |
| 2 | C1-N2-C4-C5 -57° | 3.26 |